Geometry and vibrations of C[C@H](CB(O)O)OC(=O)CF, C5H10BFO4, calculated (gas phase, Å, at the energy minimum)

Vibrational wavenumbers, cm⁻¹: 33, 68, 78, 105, 116, 151, 183, 238, 252, 316, 338, 428, 439, 482, 514, 540, 603, 604, 640, 754, 783, 833, 885, 938, 989, 1034, 1039, 1048, 1110, 1119, 1125, 1161, 1237, 1258, 1282, 1353, 1380, 1389, 1406, 1421, 1425, 1444, 1450, 1490, 1497, 1505, 1760, 3027, 3049, 3072, 3075, 3093, 3131, 3134, 3136, 3716, 3853
Zero-point energy: 433.8 kJ/mol
Entropy at 298.15 K (vibrations below 60 cm^-1 counted as 60): 455.0 J/(mol K)
Rotational constants (GHz): 1.410, 0.690, 0.574

21
C[C@H](CB(O)O)OC(=O)CF
C -0.94 -2.43 -1.55
C 1.43 -0.58 1.90
O -1.48 3.12 0.15
C 0.79 0.03 0.67
O -0.41 1.91 -1.54
H 1.98 -1.48 1.64
H -0.81 1.02 1.70
H -1.73 -2.05 -2.20
H 0.67 -0.83 2.63
H 0.64 1.96 1.52
H -0.33 -3.13 -2.11
H 2.12 0.14 2.34
O -0.10 -1.01 0.15
H -1.80 3.60 -0.62
H 0.13 1.15 -1.76
B -0.65 2.10 -0.21
H 1.53 0.22 -0.10
O 0.57 -0.67 -1.98
C -0.07 -1.27 -1.14
F -1.51 -3.08 -0.48
C -0.02 1.27 0.98